**Calculated reaction energies (isolated molecules, 298.15 K, ±3 kJ/mol)**

reaction: type | reaction enthalpy (kJ/mol) | ΔG (kJ/mol)
CC(=O)OCC(O)[Si](C)(C)C = CC(=O)OCC(=O)[Si](C)(C)C + [H][H]: loss of hydrogen from the alcohol | 83 | 44
CC(=O)OCC(O)[Si](C)(C)C + ClCl = CC(=O)OCC(O)(Cl)[Si](C)(C)C + Cl: chlorination of a saturated carbon | -147 | -142
CC(=O)OCC(O)[Si](C)(C)C = CC(=O)OC=C[Si](C)(C)C + O: loss of water | 18 | -31
CC(=O)OCC(O)[Si](C)(C)C + C = CCOC(C)=O + C[Si](C)(C)CO: exchange of groups with methane | 27 | 12
CC(=O)OCC(O)[Si](C)(C)C + ClCl = CC(=O)OCC(O)[Si](C)(C)CCl + Cl: chlorination of a saturated carbon | -106 | -106
CC(=O)OCC(O)[Si](C)(C)C + C = CC + C[Si](C)(C)C(O)COC=O: exchange of groups with methane | 42 | 38
CC(=O)OCC(O)[Si](C)(C)C + O = CC(=O)O + C[Si](C)(C)C(O)CO: hydrolysis of the C(=O)-O bond | 17 | 8
CC(C)CC(O)[Si](C)(C)C + ClCl = CC(C)CC(O)[Si](C)(C)CCl + Cl: chlorination of a saturated carbon | -108 | -105
CC(C)CC(O)[Si](C)(C)C + ClCl = CC(C)CC(O)(Cl)[Si](C)(C)C + Cl: chlorination of a saturated carbon | -146 | -140
CC(C)CC(O)[Si](C)(C)C + C = CCC(C)C + C[Si](C)(C)CO: exchange of groups with methane | 23 | 12
CC(C)CC(O)[Si](C)(C)C = CC(C)C=C[Si](C)(C)C + O: loss of water | 16 | -31
CC(C)CC(O)[Si](C)(C)C = CC(C)CC(=O)[Si](C)(C)C + [H][H]: loss of hydrogen from the alcohol | 68 | 32
CN(C)CC(O)[Si](C)(C)C + C = CC(O)[Si](C)(C)C + CN(C)C: exchange of groups with methane | 28 | 20
CN(C)CC(O)[Si](C)(C)C = CN(C)CC(=O)[Si](C)(C)C + [H][H]: loss of hydrogen from the alcohol | 78 | 41
CN(C)CC(O)[Si](C)(C)C + ClCl = CN(C)CC(O)[Si](C)(C)CCl + Cl: chlorination of a saturated carbon | -108 | -106
CN(C)CC(O)[Si](C)(C)C + ClCl = CN(C)C(Cl)C(O)[Si](C)(C)C + Cl: chlorination of a saturated carbon | -153 | -148
CN(C)CC(O)[Si](C)(C)C = CN(C)C=C[Si](C)(C)C + O: loss of water | 0 | -48
CN(C)CC(O)[Si](C)(C)C + C = CCN(C)C + C[Si](C)(C)CO: exchange of groups with methane | 35 | 23
C[Si](C)(C)C(O)CB(O)O + ClCl = C[Si](C)(CCl)C(O)CB(O)O + Cl: chlorination of a saturated carbon | -101 | -96
C[Si](C)(C)C(O)CB(O)O + C = CCB(O)O + C[Si](C)(C)CO: exchange of groups with methane | 37 | 23
C[Si](C)(C)C(O)CB(O)O = C[Si](C)(C)C(=O)CB(O)O + [H][H]: loss of hydrogen from the alcohol | 59 | 22
C[Si](C)(C)C(O)CB(O)O = C[Si](C)(C)C=CB(O)O + O: loss of water | 30 | -19
C[Si](C)(C)C(O)CB(O)O + C = CB(O)O + CC(O)[Si](C)(C)C: exchange of groups with methane | 16 | 2
C[Si](C)(C)C(O)CB(O)O + ClCl = C[Si](C)(C)C(O)C(Cl)B(O)O + Cl: chlorination of a saturated carbon | -130 | -124
C[Si](C)(C)C(O)CBr + ClCl = C[Si](C)(C)C(O)C(Cl)Br + Cl: chlorination of a saturated carbon | -109 | -104
C[Si](C)(C)C(O)CBr + N = C[Si](C)(C)C(O)CN + Br: exchange of bromine for amino | 22 | 25
C[Si](C)(C)C(O)CBr = C=C(O)[Si](C)(C)C + Br: loss of hydrogen bromide | 55 | 11
C[Si](C)(C)C(O)CBr = C[Si](C)(C)C=CBr + O: loss of water | 36 | -10
C[Si](C)(C)C(O)CBr + C = CCBr + C[Si](C)(C)CO: exchange of groups with methane | 32 | 21
C[Si](C)(C)C(O)CBr + C = CBr + CC(O)[Si](C)(C)C: exchange of groups with methane | 29 | 22
C[Si](C)(C)C(O)CBr + Cl = C[Si](C)(C)C(O)CCl + Br: exchange of bromine for chlorine | 11 | 10
C[Si](C)(C)C(O)CBr + ClCl = C[Si](C)(C)C(O)(Cl)CBr + Cl: chlorination of a saturated carbon | -144 | -139
C[Si](C)(C)C(O)CC#N = C[Si](C)(C)C=CC#N + O: loss of water | 25 | -20
C[Si](C)(C)C(O)CC#N + ClCl = C[Si](C)(C)C(O)(Cl)CC#N + Cl: chlorination of a saturated carbon | -143 | -139
C[Si](C)(C)C(O)CC#N + C = C#N + CCC(O)[Si](C)(C)C: exchange of groups with methane | 47 | 44
C[Si](C)(C)C(O)CC#N + ClCl = C[Si](C)(CCl)C(O)CC#N + Cl: chlorination of a saturated carbon | -106 | -103
C[Si](C)(C)C(O)CC#N = C[Si](C)(C)C(=O)CC#N + [H][H]: loss of hydrogen from the alcohol | 80 | 43
C[Si](C)(C)C(O)CC#N + O = C[Si](C)(C)C(O)CC(N)=O: addition of water to the C≡N bond | -80 | -32
C[Si](C)(C)C(O)CC#N + C = CC#N + CC(O)[Si](C)(C)C: exchange of groups with methane | 13 | 7